**Calculated torsional profiles (gas phase, the rest relaxed at each angle, atoms numbered as in the SMILES, hydrogens last, from a machine-learned potential, ±0.4 kJ/mol)**

**ClCc1ccc(Cl)cc1**

Cl1-C2-C3-C4 angle (degrees): relative energy (kJ/mol)
0: 5
60: 1
120: 1
180: 5
240: 1
300: 1

**COC[C@@H]1NC(=O)NC1=O**

C1-O2-C3-C4 angle (degrees): relative energy (kJ/mol)
0: 36
60: 14
120: 10
180: 0
240: 10
300: 8

**CC#CC(=O)C=O**

C3-C4-C6-O7 angle (degrees): relative energy (kJ/mol)
0: 0
60: 12
120: 19
180: 13
240: 19
300: 12